## Electron affinities of radicals (computed, isolated molecules, 298.15 K, machine-learned potential, ±2 kJ/mol)

radical: anion; electron affinity (kJ/mol)
[O]CCc1cscn1: [O-]CCc1cscn1; 213.2
[O]CCc1nc(Cl)no1: [O-]CCc1nc(Cl)no1; 247.9